## Calculated enthalpies of isomers of C7H10O2S (gas phase, 298.15 K, ±0.8 kJ/mol)

| isomer | ΔH relative to the lowest isomer listed (kJ/mol) |
| --- | --- |
| C[S@](=O)[C@@H]1C=C[C@@H](O)C=C1 | 8 |
| C[S@](=O)[C@@H]1C=C[C@H](O)C=C1 | 0 |